Electron affinities of radicals (computed, gas phase, 298.15 K, from a machine-learned potential, ±0.4 kcal/mol)

radical	anion	electron affinity (kcal/mol)
N#C[C]1CO1	N#C[C-]1CO1	42.0